**Tautomeric equilibria, calculated (isolated molecules, 298.15 K, from a machine-learned potential, ±0.4 kcal/mol)**

tautomer A	tautomer B	ΔH (A to B) (kcal/mol)	ΔG (A to B) (kcal/mol)
Cc1cc(C(=N)O)no1	Cc1cc(C(N)=O)no1	-13.5	-14.0